**Electron affinities of radicals (calculated, isolated molecules, 298.15 K, machine-learned potential, ±0.5 kcal/mol)**

radical,anion,electron affinity (kcal/mol)
CC#CC[C](F)C#N,CC#CC[C-](F)C#N,36.4